Relaxed molecules, calculated positions (nm). Atoms in no particular order

atom	x (nm)	y (nm)	z (nm)
O1	0.1678	0.0645	0.0525
C2	0.0140	-0.1423	-0.2049
C3	-0.0619	-0.0173	0.0594
H4	-0.0284	-0.0851	0.1382
H5	-0.1696	0.1690	0.0422
H6	0.2027	-0.0654	-0.1577
H7	-0.1346	-0.0707	-0.0023
C8	-0.1329	0.1014	0.1194
H9	0.1347	0.1262	0.1183
F10	-0.0442	0.1753	0.1988
H11	0.0281	0.1010	-0.0957
H12	-0.2153	0.0711	0.1835
C13	0.0581	0.0219	-0.0257
N14	-0.0669	-0.1757	-0.2804
C15	0.1116	-0.0960	-0.1066
H16	0.1368	-0.1778	-0.0392

Bonds of each atom but hydrogen, with their lengths:
O1: H9 0.0961, C13 0.1413
C2: N14 0.1156, C15 0.1461
C3: H4 0.1092, H7 0.1093, C8 0.1508, C13 0.1522
C8: C3 0.1508, H5 0.1090, F10 0.1401, H12 0.1087
F10: C8 0.1401
C13: O1 0.1413, C3 0.1522, H11 0.1098, C15 0.1527
N14: C2 0.1156
C15: C2 0.1461, H6 0.1088, C13 0.1527, H16 0.1089

Triple bond: C2#N14

SMILES: N#CC[C@H](O)CCF

Atoms in the order of the SMILES: N14, C2, C15, C13, O1, C3, C8, F10

---

atom	x (nm)	y (nm)	z (nm)
C1	0.0250	0.0183	-0.1850
H2	0.0629	0.1293	-0.0101
H3	-0.0191	0.0990	-0.2453
Cl4	0.0279	0.0561	0.2732
C5	0.0097	0.0368	-0.0348
C6	0.0620	-0.0788	0.0436
H7	-0.1902	-0.0044	0.0576
H8	0.1083	-0.1639	0.2330
H9	0.0925	-0.1671	-0.0111
O10	-0.1928	0.1634	-0.0545
O11	0.0797	-0.0764	-0.2354
C12	-0.1374	0.0678	-0.0069
C13	0.0718	-0.0799	0.1761

Bonds of each atom but hydrogen, with their lengths:
C1: H3 0.1100, C5 0.1521, O11 0.1204
Cl4: C13 0.1728
C5: C1 0.1521, H2 0.1095, C6 0.1491, C12 0.1529
C6: C5 0.1491, H9 0.1083, C13 0.1329
O10: C12 0.1203
O11: C1 0.1204
C12: C5 0.1529, H7 0.1103, O10 0.1203
C13: Cl4 0.1728, C6 0.1329, H8 0.1078

Double bonds: C1=O11, C6=C13, O10=C12

SMILES: O=CC(C=O)/C=C\Cl

Atoms in the order of the SMILES: O10, C12, C5, C1, O11, C6, C13, Cl4

---

atom	x (nm)	y (nm)	z (nm)
F1	-0.1898	0.2982	0.1006
H2	-0.2394	0.3289	-0.0909
C3	-0.1539	0.1308	-0.0610
H4	0.2789	-0.0758	-0.0855
H5	0.2989	-0.2962	0.0137
O6	-0.2285	0.0834	-0.1441
H7	0.1537	-0.2619	-0.1759
H8	0.0160	-0.2553	0.0898
C9	-0.1627	0.2804	-0.0312
C10	-0.0531	0.0557	0.0156
H11	-0.0965	-0.1231	-0.0827
C12	-0.0355	-0.0752	-0.0067
O13	0.1227	-0.0988	0.1770
H14	0.0065	0.1092	0.0882
Si15	0.2088	-0.2011	-0.0533
F16	-0.0426	0.3381	-0.0558
C17	0.0640	-0.1603	0.0631
H18	0.0528	-0.0771	0.2392

Bonds of each atom but hydrogen, with their lengths:
F1: C9 0.1357
C3: O6 0.1213, C9 0.1528, C10 0.1472
O6: C3 0.1213
C9: F1 0.1357, H2 0.1086, C3 0.1528, F16 0.1355
C10: C3 0.1472, C12 0.1339, H14 0.1081
C12: C10 0.1339, H11 0.1086, C17 0.1484
O13: C17 0.1421, H18 0.0961
Si15: H4 0.1471, H5 0.1471, H7 0.1475, C17 0.1902
F16: C9 0.1355
C17: H8 0.1097, C12 0.1484, O13 0.1421, Si15 0.1902

Double bonds: C3=O6, C10=C12

SMILES: O=C(/C=C/[C@H](O)[SiH3])C(F)F

Atoms in the order of the SMILES: O6, C3, C10, C12, C17, O13, Si15, C9, F16, F1

---

atom	x (nm)	y (nm)	z (nm)
H1	-0.2470	0.0961	0.0767
H2	0.0529	-0.2195	-0.1143
Cl3	-0.1225	-0.0055	-0.1517
H4	0.2183	-0.2239	-0.0485
C5	-0.0080	0.0349	-0.0211
F6	0.0689	-0.2244	0.0856
H7	0.1893	0.0050	0.0428
N8	-0.0371	0.1109	0.0737
C9	0.1256	-0.0305	-0.0380
C10	0.1187	-0.1815	-0.0364
C11	-0.1685	0.1715	0.0836
H12	0.1685	0.0006	-0.1335
H13	-0.1761	0.2233	0.1785
H14	-0.1832	0.2430	0.0025

Bonds of each atom but hydrogen, with their lengths:
Cl3: C5 0.1783
C5: Cl3 0.1783, N8 0.1249, C9 0.1497
F6: C10 0.1386
N8: C5 0.1249, C11 0.1450
C9: C5 0.1497, H7 0.1088, C10 0.1512, H12 0.1092
C10: H2 0.1088, H4 0.1089, F6 0.1386, C9 0.1512
C11: H1 0.1091, N8 0.1450, H13 0.1084, H14 0.1091

Double bond: C5=N8

SMILES: C/N=C(\Cl)CCF

Atoms in the order of the SMILES: C11, N8, C5, Cl3, C9, C10, F6